Bond strengths (computed, isolated molecules, 298.15 K, ±3 kJ/mol)

CCOC1CCN([Si](C)(C)C)C1S(=O)(=O)c1ccnnc1P(C)C

bond: radicals formed, bond dissociation enthalpy (kJ/mol)
C-C: methyl radical ([CH3]) + [CH2]OC1CCN([Si](C)(C)C)C1S(=O)(=O)c1ccnnc1P(C)C, 369.7
C-O: ethyl radical ([CH2]C) + CP(C)c1nnccc1S(=O)(=O)C1C([O])CCN1[Si](C)(C)C, 366.0
C-O: CC[O] + CP(C)c1nnccc1S(=O)(=O)C1[CH]CCN1[Si](C)(C)C, 357.7
N-Si: CCOC1CC[N]C1S(=O)(=O)c1ccnnc1P(C)C + C[Si](C)C, 431.6
C-Si: CCOC1CCN([Si](C)C)C1S(=O)(=O)c1ccnnc1P(C)C + methyl radical ([CH3]), 387.9
C-S: CCOC1[CH]N([Si](C)(C)C)CC1 + CP(C)c1nnccc1[S](=O)=O, 290.7
C-S: CCOC1CCN([Si](C)(C)C)C1[S](=O)=O + CP(C)c1[c]ccnn1, 304.0
C-P: CCOC1CCN([Si](C)(C)C)C1S(=O)(=O)c1[c]nncc1 + C[P]C, 359.7
C-P: CCOC1CCN([Si](C)(C)C)C1S(=O)(=O)c1ccnnc1[P]C + methyl radical ([CH3]), 309.1
C-H: [CH2]COC1CCN([Si](C)(C)C)C1S(=O)(=O)c1ccnnc1P(C)C + hydrogen atom ([H]), 429.9
C-H: C[CH]OC1CCN([Si](C)(C)C)C1S(=O)(=O)c1ccnnc1P(C)C + hydrogen atom ([H]), 400.4
C-H: CCO[C]1CCN([Si](C)(C)C)C1S(=O)(=O)c1ccnnc1P(C)C + hydrogen atom ([H]), 396.0
C-H: CCOC1[CH]CN([Si](C)(C)C)C1S(=O)(=O)c1ccnnc1P(C)C + hydrogen atom ([H]), 416.0
C-H: CCOC1C[CH]N([Si](C)(C)C)C1S(=O)(=O)c1ccnnc1P(C)C + hydrogen atom ([H]), 387.1
C-H: [CH2][Si](C)(C)N1CCC(OCC)C1S(=O)(=O)c1ccnnc1P(C)C + hydrogen atom ([H]), 423.5
C-H: CCOC1CCN([Si](C)(C)C)[C]1S(=O)(=O)c1ccnnc1P(C)C + hydrogen atom ([H]), 383.3
C-H: CCOC1CCN([Si](C)(C)C)C1S(=O)(=O)c1[c]cnnc1P(C)C + hydrogen atom ([H]), 475.2
C-H: CCOC1CCN([Si](C)(C)C)C1S(=O)(=O)c1c[c]nnc1P(C)C + hydrogen atom ([H]), 455.8
C-H: [CH2]P(C)c1nnccc1S(=O)(=O)C1C(OCC)CCN1[Si](C)(C)C + hydrogen atom ([H]), 413.4

CCOC1CCNC1

C-C: methyl radical ([CH3]) + [CH2]OC1CCNC1, 363.1
C-O: ethyl radical ([CH2]C) + [O]C1CCNC1, 350.6
C-O: CC[O] + [CH]1CCNC1, 357.7
C-H: [CH2]COC1CCNC1 + hydrogen atom ([H]), 428.8
C-H: C[CH]OC1CCNC1 + hydrogen atom ([H]), 394.0
C-H: CCO[C]1CCNC1 + hydrogen atom ([H]), 402.0
C-H: CCOC1[CH]CNC1 + hydrogen atom ([H]), 411.0
C-H: CCOC1C[CH]NC1 + hydrogen atom ([H]), 387.7
N-H: CCOC1CC[N]C1 + hydrogen atom ([H]), 389.7
C-H: CCOC1[CH]NCC1 + hydrogen atom ([H]), 384.5